Molecules relaxed and distorted: computed positions (nm); atoms in the order of the SMILES, hydrogens last

# N#Cc1ccc([C@@H]2C=CC2)cc1

28.0 kJ/mol higher:
{"atoms": ["N", "C", "C", "C", "C", "C", "C", "C", "C", "C", "C", "C", "H", "H", "H", "H", "H", "H", "H", "H", "H"],
 "positions": [[-0.4799, -0.1453, 0.1583], [-0.3792, -0.1083, 0.1163], [-0.2512, -0.0685, 0.0626], [-0.1348, -0.1131, 0.1228], [-0.0105, -0.0722, 0.0725], [-0.0023, 0.0122, -0.0348], [0.1288, 0.0584, -0.0914], [0.2435, -0.0415, -0.0903], [0.3258, 0.0262, -0.0112], [0.2198, 0.1403, 0.0067], [-0.1214, 0.0551, -0.096], [-0.2421, 0.0156, -0.0492], [-0.1373, -0.1812, 0.2099], [0.0796, -0.1088, 0.1175], [0.1137, 0.1113, -0.1865], [0.2564, -0.1374, -0.1439], [0.4184, 0.011, 0.0278], [0.1805, 0.1459, 0.1101], [0.2472, 0.2357, -0.0287], [-0.1152, 0.1234, -0.1835], [-0.3356, 0.0481, -0.0975]]}

Relaxed:
{"atoms": ["N", "C", "C", "C", "C", "C", "C", "C", "C", "C", "C", "C", "H", "H", "H", "H", "H", "H", "H", "H", "H"],
 "positions": [[-0.4804, -0.1446, 0.1576], [-0.3778, -0.111, 0.1155], [-0.2509, -0.0694, 0.0635], [-0.1328, -0.114, 0.1234], [-0.0104, -0.0738, 0.0723], [-0.0032, 0.0115, -0.0382], [0.1296, 0.0573, -0.0906], [0.2436, -0.0428, -0.0932], [0.3213, 0.0274, -0.0097], [0.2203, 0.1382, 0.0096], [-0.1219, 0.055, -0.0969], [-0.2452, 0.0153, -0.0471], [-0.1379, -0.1796, 0.209], [0.081, -0.1089, 0.1184], [0.1156, 0.1099, -0.1851], [0.2553, -0.1366, -0.1458], [0.421, 0.0125, 0.0291], [0.1777, 0.1462, 0.1096], [0.2497, 0.2371, -0.0253], [-0.1177, 0.1207, -0.1828], [-0.3369, 0.0494, -0.0932]]}

# NC(=O)[C@@H]1CO[C@H](C(=O)OO)C1

856.8 kJ/mol higher:
{"atoms": ["N", "C", "O", "C", "C", "O", "C", "C", "O", "O", "O", "C", "H", "H", "H", "H", "H", "H", "H", "H", "H"],
 "positions": [[0.0164, -0.1871, 0.1303], [0.1225, -0.1852, 0.0563], [0.2157, -0.2887, 0.0366], [0.1403, -0.0408, -0.018], [0.188, 0.0823, 0.0797], [0.0172, 0.1137, 0.089], [-0.0329, 0.1238, -0.0457], [-0.1698, 0.0596, -0.0324], [-0.2216, -0.0126, 0.0669], [-0.2525, 0.1438, -0.1357], [-0.3939, 0.075, -0.1153], [0.0506, 0.0065, -0.1109], [-0.0227, -0.2535, 0.1918], [-0.056, -0.0817, 0.127], [0.2585, -0.0489, -0.0677], [0.2055, 0.0586, 0.1873], [0.2131, 0.1676, 0.0362], [-0.0195, 0.228, -0.1183], [-0.3833, 0.0296, -0.0489], [0.1045, 0.0408, -0.1986], [0.0075, -0.0844, -0.1416]]}

Relaxed:
{"atoms": ["N", "C", "O", "C", "C", "O", "C", "C", "O", "O", "O", "C", "H", "H", "H", "H", "H", "H", "H", "H", "H"],
 "positions": [[0.026, -0.1739, 0.1345], [0.1348, -0.1689, 0.0538], [0.2087, -0.2641, 0.0364], [0.1609, -0.0357, -0.0147], [0.1586, 0.0825, 0.0818], [0.0214, 0.1203, 0.09], [-0.0306, 0.1124, -0.0407], [-0.1764, 0.0758, -0.0288], [-0.2244, -0.0012, 0.0506], [-0.2484, 0.1374, -0.1235], [-0.3854, 0.0943, -0.119], [0.0498, 0.0026, -0.1149], [0.0027, -0.2629, 0.1745], [-0.0405, -0.0986, 0.1401], [0.2571, -0.046, -0.0639], [0.1918, 0.0586, 0.1824], [0.2181, 0.1654, 0.0423], [-0.022, 0.2084, -0.0921], [-0.3825, 0.0342, -0.0416], [0.092, 0.0426, -0.2066], [-0.0121, -0.083, -0.1406]]}

# CC(C)C(=O)CCCO

Relaxed:
{"atoms": ["C", "C", "C", "C", "O", "C", "C", "C", "O", "H", "H", "H", "H", "H", "H", "H", "H", "H", "H", "H", "H", "H", "H"],
 "positions": [[0.2797, -0.0494, 0.0597], [0.146, -0.0796, -0.0061], [0.1479, -0.0422, -0.1547], [0.0329, -0.0026, 0.0589], [0.051, 0.1063, 0.1096], [-0.1033, -0.0688, 0.0563], [-0.2186, 0.0248, 0.0885], [-0.2585, 0.1109, -0.0302], [-0.1486, 0.1773, -0.0902], [0.301, 0.0572, 0.0543], [0.3596, -0.1034, 0.009], [0.2798, -0.0782, 0.1647], [0.1232, -0.1862, 0.0025], [0.2238, -0.1005, -0.2067], [0.1719, 0.0636, -0.1659], [0.0518, -0.0599, -0.2027], [-0.1166, -0.117, -0.0408], [-0.0975, -0.1502, 0.1294], [-0.1902, 0.0883, 0.1725], [-0.3059, -0.0329, 0.1196], [-0.3351, 0.1828, 0.0007], [-0.3015, 0.0485, -0.1088], [-0.0931, 0.2118, -0.0196]]}

23.3 kJ/mol higher:
{"atoms": ["C", "C", "C", "C", "O", "C", "C", "C", "O", "H", "H", "H", "H", "H", "H", "H", "H", "H", "H", "H", "H", "H", "H"],
 "positions": [[0.2797, -0.0494, 0.0597], [0.146, -0.0796, -0.0061], [0.1541, -0.0469, -0.1589], [0.0329, -0.0026, 0.0589], [0.051, 0.1063, 0.1096], [-0.1033, -0.0688, 0.0563], [-0.2186, 0.0248, 0.0885], [-0.2585, 0.1109, -0.0302], [-0.1486, 0.1773, -0.0902], [0.301, 0.0572, 0.0543], [0.3596, -0.1034, 0.009], [0.2798, -0.0782, 0.1647], [0.1232, -0.1862, 0.0025], [0.2238, -0.1005, -0.2067], [0.1719, 0.0636, -0.1659], [0.0518, -0.0599, -0.2027], [-0.1166, -0.117, -0.0408], [-0.0975, -0.1502, 0.1294], [-0.1902, 0.0883, 0.1725], [-0.3059, -0.0329, 0.1196], [-0.3351, 0.1828, 0.0007], [-0.3015, 0.0485, -0.1088], [-0.0931, 0.2118, -0.0196]]}